Computed electron affinities of radicals (gas phase, 298.15 K, ±0.5 kcal/mol)

radical: anion | electron affinity (kcal/mol)
- [CH2]C(=O)Oc1ccncc1C1CC1: [CH2-]C(=O)Oc1ccncc1C1CC1 | 54.8
- [CH2]C(=O)OC(CC)C(C)C: [CH2-]C(=O)OC(CC)C(C)C | 42.2
- [CH2]C(=O)Oc1ccnc(C#N)c1: [CH2-]C(=O)Oc1ccnc(C#N)c1 | 66.3